# Calculated conformers (isolated molecules, atoms numbered as in the SMILES, hydrogens last, ±0.1 kcal/mol)

## NC(=O)/C=C/[C@@H](O)CO

| conformer | shape | ΔE (kcal/mol) |
| --- | --- | --- |
| 1 | H10-N1-C2-O3 -3°; N1-C2-C4-C5 -179°; C4-C5-C6-O7 -1°; C5-C6-O7-H15 169°; C5-C6-C8-O9 180°; hydrogen bond O7-H···O9 2.23 Å | 0.00 |
| 2 | H10-N1-C2-O3 6°; N1-C2-C4-C5 178°; C4-C5-C6-O7 -9°; C5-C6-O7-H15 -73°; C5-C6-C8-O9 175° | 0.40 |
| 3 | H10-N1-C2-O3 -171°; N1-C2-C4-C5 -177°; C4-C5-C6-O7 8°; C5-C6-O7-H15 55°; C5-C6-C8-O9 177° | 1.24 |
| 4 | H10-N1-C2-O3 -3°; N1-C2-C4-C5 179°; C4-C5-C6-O7 3°; C5-C6-O7-H15 79°; C5-C6-C8-O9 -68°; hydrogen bond O7-H···O9 2.21 Å | 1.36 |

## NC(=O)/C=C/C(O)O

| conformer | shape | ΔE (kcal/mol) |
| --- | --- | --- |
| 1 | H9-N1-C2-O3 180°; N1-C2-C4-C5 -179°; C4-C5-C6-O7 -123°; C5-C6-O7-H14 53°; C5-C6-O8-H15 -180° | 0.00 |
| 2 | H9-N1-C2-O3 -1°; N1-C2-C4-C5 179°; C4-C5-C6-O7 17°; C5-C6-O7-H14 60°; C5-C6-O8-H15 176° | 0.67 |
| 3 | H9-N1-C2-O3 -4°; N1-C2-C4-C5 -178°; C4-C5-C6-O7 109°; C5-C6-O7-H14 55°; C5-C6-O8-H15 -178° | 1.39 |
| 4 | H9-N1-C2-O3 9°; N1-C2-C4-C5 -23°; C4-C5-C6-O7 -139°; C5-C6-O7-H14 -177°; C5-C6-O8-H15 -58° | 1.59 |
| 5 | H9-N1-C2-O3 160°; N1-C2-C4-C5 -28°; C4-C5-C6-O7 121°; C5-C6-O7-H14 -56°; C5-C6-O8-H15 180° | 1.74 |

## NC(=O)/C=C\C(O)O

| conformer | shape | ΔE (kcal/mol) |
| --- | --- | --- |
| 1 | H9-N1-C2-O3 180°; N1-C2-C4-C5 180°; C4-C5-C6-O7 64°; C5-C6-O7-H14 -66°; C5-C6-O8-H15 67°; hydrogen bond O7-H···O3 2.01 Å; hydrogen bond O8-H···O3 2.03 Å | 0.00 |
| 2 | H9-N1-C2-O3 175°; N1-C2-C4-C5 167°; C4-C5-C6-O7 -172°; C5-C6-O7-H14 -170°; C5-C6-O8-H15 -74°; hydrogen bond O8-H···O3 1.94 Å | 0.14 |
| 3 | H9-N1-C2-O3 169°; N1-C2-C4-C5 156°; C4-C5-C6-O7 57°; C5-C6-O7-H14 -55°; C5-C6-O8-H15 175°; hydrogen bond O7-H···O3 1.76 Å | 0.70 |
| 4 | H9-N1-C2-O3 169°; N1-C2-C4-C5 152°; C4-C5-C6-O7 -65°; C5-C6-O7-H14 174°; C5-C6-O8-H15 -55°; hydrogen bond O8-H···O3 1.77 Å | 0.71 |
| 5 | H9-N1-C2-O3 -168°; N1-C2-C4-C5 30°; C4-C5-C6-O7 -75°; C5-C6-O7-H14 -55°; C5-C6-O8-H15 -175°; hydrogen bond N1-H···O7 2.04 Å | 1.45 |